**Electron affinities of radicals, computed (isolated molecules, 298.15 K, from a machine-learned potential, ±0.5 kcal/mol)**

radical: anion | electron affinity (kcal/mol)
NCc1cccnc1[S]: NCc1cccnc1[S-] | 65.4